A relaxed molecule, calculated positions (Å). Atoms in the order of the SMILES, hydrogens last

Positions:
C1 -2.485 -1.515 -1.446
C2 -2.174 -0.926 -0.295
C3 -1.130 0.131 -0.106
O4 -0.528 0.393 -1.382
C5 0.090 1.584 -1.522
C6 0.728 1.675 -2.874
N7 0.078 2.449 -0.595
C8 -0.082 -0.296 0.894
C9 0.180 0.476 2.022
C10 1.138 0.079 2.949
C11 1.836 -1.089 2.712
F12 2.771 -1.477 3.597
C13 1.610 -1.876 1.597
C14 0.638 -1.473 0.691
H15 -3.254 -2.273 -1.482
H16 -1.984 -1.252 -2.365
H17 -2.685 -1.207 0.618
H18 -1.593 1.052 0.250
H19 1.444 0.864 -2.995
H20 1.237 2.626 -2.995
H21 -0.029 1.568 -3.648
H22 0.582 3.278 -0.893
H23 -0.355 1.404 2.163
H24 1.355 0.665 3.829
H25 2.180 -2.782 1.456
H26 0.434 -2.077 -0.183

Bonds of each atom but hydrogen, with their lengths:
C1: C2 1.330, H15 1.080, H16 1.079
C2: C1 1.330, C3 1.498, H17 1.083
C3: C2 1.498, O4 1.435, C8 1.510, H18 1.091
O4: C3 1.435, C5 1.349
C5: O4 1.349, C6 1.498, N7 1.268
C6: C5 1.498, H19 1.089, H20 1.085, H21 1.088
N7: C5 1.268, H22 1.015
C8: C3 1.510, C9 1.392, C14 1.395
C9: C8 1.392, C10 1.391, H23 1.080
C10: C9 1.391, C11 1.381, H24 1.079
C11: C10 1.381, F12 1.345, C13 1.383
F12: C11 1.345
C13: C11 1.383, C14 1.389, H25 1.080
C14: C8 1.395, C13 1.389, H26 1.082

Double bonds: C1=C2, C5=N7
Aromatic bonds: C8:C9, C8:C14, C9:C10, C10:C11, C11:C13, C13:C14

SMILES: C=C[C@H](OC(C)=N)c1ccc(F)cc1